## Deprotonation enthalpy by substituent, calculated (gas phase, 298.15 K, ±1.8 kJ/mol)

substituent: molecule, product, deprotonation enthalpy (kJ/mol)
- formyl: C=C(O)CC=O, C=C(O)[CH-]C=O, 1414
- acetyl: C=C(O)CC(C)=O, C=C(O)[CH-]C(C)=O, 1428
- carboxy: C=C(O)CC(=O)O, C=C(O)[CH-]C(=O)O, 1440
- methoxycarbonyl: C=C(O)CC(=O)OC, C=C(O)[CH-]C(=O)OC, 1455
- methylsulfonyl: C=C(O)CS(C)(=O)=O, C=C(O)[CH-]S(C)(=O)=O, 1462
- carbamoyl: C=C(O)CC(N)=O, C=C(O)[CH-]C(N)=O, 1467
- cyano: C=C(O)CC#N, C=C(O)[CH-]C#N, 1483
- methylsulfinyl: C=C(O)CS(C)=O, C=C(O)[CH-]S(C)=O, 1502